**Conformers of FC(F)(F)/C=C\OCOC(F)(F)F (computed, gas phase, atoms numbered as in the SMILES, hydrogens last, ±0.004 eV)**

conformer	shape	relative energy (eV)
1	F1-C2-C5-C6 -1°; C5-C6-O7-C8 -174°; C6-O7-C8-O9 67°; O7-C8-O9-C10 79°; C8-O9-C10-F11 175°	0.000
2	F1-C2-C5-C6 -63°; C5-C6-O7-C8 -172°; C6-O7-C8-O9 98°; O7-C8-O9-C10 -97°; C8-O9-C10-F11 59°	0.034
3	F1-C2-C5-C6 -17°; C5-C6-O7-C8 179°; C6-O7-C8-O9 71°; O7-C8-O9-C10 -136°; C8-O9-C10-F11 60°	0.045
4	F1-C2-C5-C6 123°; C5-C6-O7-C8 -172°; C6-O7-C8-O9 94°; O7-C8-O9-C10 -103°; C8-O9-C10-F11 58°	0.051
5	F1-C2-C5-C6 95°; C5-C6-O7-C8 -44°; C6-O7-C8-O9 -121°; O7-C8-O9-C10 87°; C8-O9-C10-F11 -57°	0.124